## Electron affinities of radicals, calculated (gas phase, 298.15 K, ±3 kJ/mol)

radical,anion,electron affinity (kJ/mol)
[CH2]C(=O)Nc1nc(C(=O)Oc2[nH]c(C#N)nc2O)no1,[CH2-]C(=O)Nc1nc(C(=O)Oc2[nH]c(C#N)nc2O)no1,272.0
CC(=O)[N]c1nc(C(=O)Oc2[nH]c(C#N)nc2O)no1,CC(=O)[N-]c1nc(C(=O)Oc2[nH]c(C#N)nc2O)no1,407.9
CC(=O)Nc1nc(C(=O)OC2=C(O)N=C(C#N)[N]2)no1,CC(=O)Nc1nc(C(=O)Oc2[n-]c(C#N)nc2O)no1,335.2
CC(=O)Nc1nc(C(=O)Oc2[nH]c(C#N)nc2[O])no1,CC(=O)Nc1nc(C(=O)Oc2[nH]c(C#N)nc2[O-])no1,276.5